## Enthalpies of isomers, calculated (isolated molecules, 298.15 K)

### C10H14BrN5O2S (±0.3 kcal/mol)

isomer	ΔH relative to the lowest isomer listed (kcal/mol)
NC(=O)Sc1cncnc1C[C@H]1N[C@H](Br)OC[C@@H]1N	0.0
NC(=O)Sc1cncnc1C[C@H]1N[C@H](Br)OC[C@H]1N	2.0
NC(=O)Sc1cncnc1C[C@H]1N[C@@H](Br)OC[C@@H]1N	6.3
NC(=O)Sc1cncnc1C[C@H]1N[C@@H](Br)OC[C@H]1N	7.3

### C5H8N2OS (±0.4 kcal/mol)

isomer	ΔH relative to the lowest isomer listed (kcal/mol)
COc1nc(SC)c[nH]1	0.0
COc1nc(CN)cs1	1.4
C#CCNC(=O)[C@H](N)S	24.4

### C6H7NO2 (±0.19 kcal/mol)

isomer	ΔH relative to the lowest isomer listed (kcal/mol)
C#CC[C@H]1N[C@@H]1C(=O)O	0.0
C#CC[C@H]1N[C@H]1C(=O)O	1.7

### C12H14O4S (±0.3 kcal/mol)

isomer	ΔH relative to the lowest isomer listed (kcal/mol)
CS(=O)(=O)[C@H]1C[C@H](Cc2ccccc2)C(=O)O1	0.0
CS(=O)(=O)[C@H]1C[C@@H](Cc2ccccc2)C(=O)O1	1.8

### C5H7N3O3S (±0.2 kcal/mol)

isomer	ΔH relative to the lowest isomer listed (kcal/mol)
CS(=O)(=O)C/C=C\C(=O)N=[N+]=[N-]	0.0
CS(=O)(=O)C/C=C/C(=O)N=[N+]=[N-]	0.5

### C10H11ClO2S (±0.2 kcal/mol)

isomer	ΔH relative to the lowest isomer listed (kcal/mol)
C[S@](=O)/C=C/OCc1ccc(Cl)cc1	0.0
C[S@](=O)/C=C\OCc1ccc(Cl)cc1	2.9

### C11H9F3N4O4 (±0.3 kcal/mol)

isomer	ΔH relative to the lowest isomer listed (kcal/mol)
N[C@H]1C[C@@H]1C(=O)N(C=O)C(=O)c1cnc(OC(F)(F)F)cn1	0.0
N[C@H]1C[C@H]1C(=O)N(C=O)C(=O)c1cnc(OC(F)(F)F)cn1	1.1

### C6H6N4O (±0.5 kcal/mol)

isomer	ΔH relative to the lowest isomer listed (kcal/mol)
CC(=O)Nc1nc(C#N)c[nH]1	0.0
CC(=O)Nc1c[nH]c(C#N)n1	6.2
N#CCc1cc(C(N)=O)n[nH]1	12.7
CC(=O)Nc1cc(C#N)n[nH]1	17.5
CC(=O)Nc1cc(C#N)[nH]n1	18.4